## Reaction thermochemistry, computed (isolated molecules, 298.15 K, ±0.8 kcal/mol)

reaction: ΔH (kcal/mol)
COC(=O)CC(=O)N(C)CC(C)=O + ClCl ⇌ COC(=O)C(Cl)C(=O)N(C)CC(C)=O + Cl: -24.4
COC(=O)CC(=O)N(C)CC(C)=O + [H][H] ⇌ COC(=O)CC(=O)N(C)CC(C)O: -15.0
COC(=O)CC(=O)N(C)CC(C)=O + O ⇌ CC(=O)CN(C)C(=O)CC(=O)O + CO: 3.3
COC(=O)CC(=O)N(C)CC(C)=O + C#N ⇌ COC(=O)CC(=O)N(C)CC(C)(O)C#N: -13.0
COC(=O)CC(=O)N(C)CC(C)=O + ClCl ⇌ COC(=O)CC(=O)N(CCl)CC(C)=O + Cl: -29.9
COC(=O)CC(=O)N(C)CC(C)=O + C ⇌ CC=O + CCN(C)C(=O)CC(=O)OC: 9.6
COC(=O)CC(=O)N(C)CC(C)=O + O ⇌ COC(=O)CC(=O)N(C)CC(C)(O)O: -7.6
COC(=O)CC(=O)N(C)CC(C)=O + CO ⇌ COC(=O)CC(=O)N(C)CC(C)(O)OC: -10.8
COC(=O)CC(=O)N(C)CC(N)=O + O ⇌ CNCC(N)=O + COC(=O)CC(=O)O: 7.7
COC(=O)CC(=O)N(C)CC(N)=O + C ⇌ CCN(C)C(=O)CC(=O)OC + NC=O: 11.0
COC(=O)CC(=O)N(C)CC(N)=O + ClCl ⇌ COC(=O)CC(=O)N(C)C(Cl)C(N)=O + Cl: -26.7
COC(=O)CC(=O)N(C)CC(N)=O + O ⇌ COC(=O)CC(=O)N(C)CC(=O)O + N: 4.1
COC(=O)CC(=O)N(C)CC(N)=O + ClCl ⇌ COC(=O)C(Cl)C(=O)N(C)CC(N)=O + Cl: -21.7
COC(=O)CC(=O)N(C)CC(N)=O + C ⇌ CC(=O)N(C)CC(N)=O + COC(C)=O: 1.2
COC(=O)CC(=O)N(C)CC(N)=O + O ⇌ CN(CC(N)=O)C(=O)CC(=O)O + CO: 5.4
COC(=O)CC(=O)N(C)CC=O + O ⇌ COC(=O)CC(=O)N(C)CC(O)O: -10.0
COC(=O)CC(=O)N(C)CC=O + CO ⇌ COC(=O)CC(=O)N(C)CC(O)OC: -13.3
COC(=O)CC(=O)N(C)CC=O + O ⇌ CNCC=O + COC(=O)CC(=O)O: 6.5
COC(=O)CC(=O)N(C)CC=O + CN ⇌ CN=CCN(C)C(=O)CC(=O)OC + O: -5.2
COC(=O)CC(=O)N(C)CC=O + ClCl ⇌ CN(CC=O)C(=O)CC(=O)OCCl + Cl: -27.7
COC(=O)CC(=O)N(C)CC=O + [H][H] ⇌ COC(=O)CC(=O)N(C)CCO: -19.5
COC(=O)CC(=O)N(C)CC=O + O ⇌ CN(CC=O)C(=O)CC(=O)O + CO: 3.5
COC(=O)CC(=O)N(C)CC=O + ClCl ⇌ COC(=O)C(Cl)C(=O)N(C)CC=O + Cl: -23.7
COC(=O)CC(=O)N(C)CCC(=O)O ⇌ CCN(C)C(=O)CC(=O)OC + O=C=O: -6.6
COC(=O)CC(=O)N(C)CCC(=O)O + CO ⇌ COC(=O)CCN(C)C(=O)CC(=O)OC + O: -5.4
COC(=O)CC(=O)N(C)CCC(=O)O + CN ⇌ CNC(=O)CCN(C)C(=O)CC(=O)OC + O: -10.1
COC(=O)CC(=O)N(C)CCC(=O)O + ClCl ⇌ COC(=O)CC(=O)N(C)C(Cl)CC(=O)O + Cl: -29.0
COC(=O)CC(=O)N(C)CCC(=O)O + C ⇌ CCC(=O)OC + CN(C=O)CCC(=O)O: 3.5
COC(=O)CC(=O)N(C)CCC(=O)O + O ⇌ CN(CCC(=O)O)C(=O)CC(=O)O + CO: 3.2
COC(=O)CC(=O)N(C)CCC(=O)O + C ⇌ CC(=O)O + CCN(C)C(=O)CC(=O)OC: 2.5
COC(=O)CC(=O)N(C)CCC(=O)O + O ⇌ CNCCC(=O)O + COC(=O)CC(=O)O: 5.6
COC(=O)CC(=O)N(C)CCN + C ⇌ CCN + COC(=O)CC(=O)N(C)C: 6.5
COC(=O)CC(=O)N(C)CCN + ClCl ⇌ COC(=O)CC(=O)N(C)CC(N)Cl + Cl: -33.7
COC(=O)CC(=O)N(C)CCN + O ⇌ CN(CCN)C(=O)CC(=O)O + CO: 3.7
COC(=O)CC(=O)N(C)CCN + C ⇌ CCN(C)C(=O)CC(=O)OC + CN: 6.4
COC(=O)CC(=O)N(C)CCN + ClCl ⇌ COC(=O)CC(=O)N(C)C(Cl)CN + Cl: -29.4
COC(=O)CC(=O)N(C)CCN + O ⇌ CNCCN + COC(=O)CC(=O)O: 8.1
COC(=O)CC(=O)N(C)CCO + ClCl ⇌ COC(=O)CC(=O)N(CCl)CCO + Cl: -30.1
COC(=O)CC(=O)N(C)CCO ⇌ C=CN(C)C(=O)CC(=O)OC + O: 6.7
COC(=O)CC(=O)N(C)CCO + O ⇌ CN(CCO)C(=O)CC(=O)O + CO: 4.1
COC(=O)CC(=O)N(C)CCO + C ⇌ CC(=O)N(C)CCO + COC(C)=O: 0.7
COC(=O)CC(=O)N(C)CCO + O ⇌ CNCCO + COC(=O)CC(=O)O: 6.9
COC(=O)CC(=O)N(C)CCO ⇌ COC(=O)CC(=O)N(C)CC=O + [H][H]: 19.5
COC(=O)CC(=O)N(C)CCO + ClCl ⇌ COC(=O)CC(=O)N(C)CC(O)Cl + Cl: -33.3
COC(=O)CC(=O)N(C)CCO + C ⇌ CCO + COC(=O)CC(=O)N(C)C: 6.4